Computed conformers (gas phase, atoms numbered as in the SMILES, hydrogens last, ±0.4 kJ/mol):

**CO/C(CCc1ccccc1)=N/CC(F)(F)F**

conformer: shape | energy above the lowest (kJ/mol)
1: C1-O2-C3-C4 177°; O2-C3-C4-C5 -77°; C3-C4-C5-C6 -63°; C4-C5-C6-C7 -86°; C3-N12-C13-C14 169° | 0.0
2: C1-O2-C3-C4 178°; O2-C3-C4-C5 -76°; C3-C4-C5-C6 -64°; C4-C5-C6-C7 88°; C3-N12-C13-C14 -170° | 0.1
3: C1-O2-C3-C4 174°; O2-C3-C4-C5 -97°; C3-C4-C5-C6 59°; C4-C5-C6-C7 -95°; C3-N12-C13-C14 -129° | 5.7

**CO/C(CCc1ccccc1)=N\CC(F)(F)F**

1: C1-O2-C3-C4 7°; O2-C3-C4-C5 -109°; C3-C4-C5-C6 63°; C4-C5-C6-C7 -88°; C3-N12-C13-C14 168° | 0.0
2: C1-O2-C3-C4 3°; O2-C3-C4-C5 -166°; C3-C4-C5-C6 73°; C4-C5-C6-C7 -103°; C3-N12-C13-C14 -180° | 0.6
3: C1-O2-C3-C4 1°; O2-C3-C4-C5 -180°; C3-C4-C5-C6 179°; C4-C5-C6-C7 -82°; C3-N12-C13-C14 -179° | 1.9
4: C1-O2-C3-C4 -14°; O2-C3-C4-C5 -82°; C3-C4-C5-C6 177°; C4-C5-C6-C7 -97°; C3-N12-C13-C14 178° | 6.4

**COC(=O)C[C@H](CO)N=O**

1: C1-O2-C3-O4 -1°; O2-C3-C5-C6 -99°; C3-C5-C6-C7 -66°; C5-C6-C7-O8 78°; C6-C7-O8-H19 -73°; hydrogen bond O8-H···O4 1.99 Å | 0.0
2: C1-O2-C3-O4 -1°; O2-C3-C5-C6 166°; C3-C5-C6-C7 -70°; C5-C6-C7-O8 -54°; C6-C7-O8-H19 -173° | 0.3
3: C1-O2-C3-O4 1°; O2-C3-C5-C6 178°; C3-C5-C6-C7 -83°; C5-C6-C7-O8 46°; C6-C7-O8-H19 47°; hydrogen bond O8-H···O4 2.15 Å | 1.6
4: C1-O2-C3-O4 0°; O2-C3-C5-C6 -146°; C3-C5-C6-C7 -164°; C5-C6-C7-O8 -52°; C6-C7-O8-H19 -76° | 1.6
5: C1-O2-C3-O4 0°; O2-C3-C5-C6 177°; C3-C5-C6-C7 -75°; C5-C6-C7-O8 177°; C6-C7-O8-H19 -69° | 5.3

**OCC/C=C/CCc1ccccc1**

1: H14-O1-C2-C3 -49°; O1-C2-C3-C4 63°; C2-C3-C4-C5 -105°; C4-C5-C6-C7 -115°; C5-C6-C7-C8 -179° | 0.0
2: H14-O1-C2-C3 49°; O1-C2-C3-C4 -64°; C2-C3-C4-C5 107°; C4-C5-C6-C7 -115°; C5-C6-C7-C8 -179° | 0.1
3: H14-O1-C2-C3 -60°; O1-C2-C3-C4 62°; C2-C3-C4-C5 -111°; C4-C5-C6-C7 -23°; C5-C6-C7-C8 -58° | 0.5
4: H14-O1-C2-C3 64°; O1-C2-C3-C4 -67°; C2-C3-C4-C5 -12°; C4-C5-C6-C7 -105°; C5-C6-C7-C8 -53° | 1.8
5: H14-O1-C2-C3 -179°; O1-C2-C3-C4 -177°; C2-C3-C4-C5 -115°; C4-C5-C6-C7 -110°; C5-C6-C7-C8 64° | 3.7

**OCC/C=C\CCc1ccccc1**

1: H14-O1-C2-C3 56°; O1-C2-C3-C4 -71°; C2-C3-C4-C5 113°; C4-C5-C6-C7 -128°; C5-C6-C7-C8 67° | 0.0
2: H14-O1-C2-C3 -53°; O1-C2-C3-C4 63°; C2-C3-C4-C5 -102°; C4-C5-C6-C7 -98°; C5-C6-C7-C8 70° | 1.5
3: H14-O1-C2-C3 55°; O1-C2-C3-C4 -62°; C2-C3-C4-C5 99°; C4-C5-C6-C7 -120°; C5-C6-C7-C8 -180° | 3.8
4: H14-O1-C2-C3 52°; O1-C2-C3-C4 -60°; C2-C3-C4-C5 104°; C4-C5-C6-C7 -115°; C5-C6-C7-C8 -59° | 5.3

**C1=C(c2ccco2)C[C@H]1c1ccncc1**

1: C1-C2-C3-C4 178°; C8-C9-C10-C11 -122° | 0.0
2: C1-C2-C3-C4 -179°; C8-C9-C10-C11 -102° | 0.2
3: C1-C2-C3-C4 -4°; C8-C9-C10-C11 -121° | 4.0